Enthalpies of homolysis of COCC(CC(C)C)C(=O)O, calculated (gas phase, 298.15 K, machine-learned potential, ±0.5 kcal/mol)

{"bond": "C-O", "radicals_formed": "[CH3] + CC(C)CC(C[O])C(=O)O", "enthalpy_of_homolysis_kcal_per_mol": 83.6}
{"bond": "C-O", "radicals_formed": "C[O] + [CH2]C(CC(C)C)C(=O)O", "enthalpy_of_homolysis_kcal_per_mol": 85.6}
{"bond": "C-C", "radicals_formed": "[CH2]OC + CC(C)C[CH]C(=O)O", "enthalpy_of_homolysis_kcal_per_mol": 78.2}
{"bond": "C-C", "radicals_formed": "COC[CH]C(=O)O + [CH2]C(C)C", "enthalpy_of_homolysis_kcal_per_mol": 83.0}
{"bond": "C-C", "radicals_formed": "[CH2]C(COC)C(=O)O + C[CH]C", "enthalpy_of_homolysis_kcal_per_mol": 87.6}
{"bond": "C-C", "radicals_formed": "C[CH]CC(COC)C(=O)O + [CH3]", "enthalpy_of_homolysis_kcal_per_mol": 87.4}
{"bond": "C-C", "radicals_formed": "COC[CH]CC(C)C + O=[C]O", "enthalpy_of_homolysis_kcal_per_mol": 91.1}
{"bond": "C-O", "radicals_formed": "COCC([C]=O)CC(C)C + [OH]", "enthalpy_of_homolysis_kcal_per_mol": 108.9}
{"bond": "C-H", "radicals_formed": "[CH2]OCC(CC(C)C)C(=O)O + [H]", "enthalpy_of_homolysis_kcal_per_mol": 96.2}
{"bond": "C-H", "radicals_formed": "CO[CH]C(CC(C)C)C(=O)O + [H]", "enthalpy_of_homolysis_kcal_per_mol": 94.9}
{"bond": "C-H", "radicals_formed": "COC[C](CC(C)C)C(=O)O + [H]", "enthalpy_of_homolysis_kcal_per_mol": 90.2}
{"bond": "C-H", "radicals_formed": "COCC([CH]C(C)C)C(=O)O + [H]", "enthalpy_of_homolysis_kcal_per_mol": 100.0}
{"bond": "C-H", "radicals_formed": "COCC(C[C](C)C)C(=O)O + [H]", "enthalpy_of_homolysis_kcal_per_mol": 95.6}
{"bond": "C-H", "radicals_formed": "[CH2]C(C)CC(COC)C(=O)O + [H]", "enthalpy_of_homolysis_kcal_per_mol": 101.6}
{"bond": "O-H", "radicals_formed": "COCC(CC(C)C)C([O])=O + [H]", "enthalpy_of_homolysis_kcal_per_mol": 108.6}